## Geometry (calculated, gas phase, Å, at the energy minimum)

### C1CC[C@@H]2C[C@@H](NCC3CCC3)C[C@@H]2NC1, C14H26N2

42
C14H26N2
H 5.13 0.23 -0.10
C -3.32 2.61 -0.42
H -3.65 3.28 0.37
H 0.28 0.83 1.58
H -1.06 -1.66 1.14
H 3.45 -3.08 -0.50
H -5.34 -0.09 0.32
C 3.66 -1.17 0.71
H 1.20 -1.42 1.50
H -1.71 1.19 -1.90
H 5.71 -0.49 1.41
H -1.40 2.74 0.18
C -1.21 -0.61 0.91
H -3.56 -1.67 0.19
C 5.11 -0.67 0.52
C 0.13 0.13 0.75
H -5.38 2.07 -0.59
N -2.08 2.01 0.03
C -4.41 1.57 -0.69
C 3.88 -2.08 -0.52
H -1.48 -1.11 -1.14
C -3.43 -0.74 -0.37
H 2.66 0.55 1.51
C -4.34 0.34 0.22
H -4.01 0.63 1.22
H -4.35 1.23 -1.73
H -3.79 -0.95 -1.38
C 5.40 -1.93 -0.31
C -1.50 0.99 -0.84
H 3.55 -1.58 -1.43
N 1.24 -0.82 0.69
H -1.79 -0.16 1.72
H -3.19 3.21 -1.33
C 2.54 -0.16 0.67
H 3.59 -1.78 1.61
H 0.48 0.33 -1.36
H 6.03 -1.83 -1.19
C -1.94 -0.42 -0.42
H 2.62 0.42 -0.25
C 0.00 0.91 -0.57
H 5.79 -2.73 0.31
H 0.47 1.89 -0.54

Rotational constants (GHz): 1.655, 0.192, 0.184

### C1CC[C@@H]2C[C@@H](NCC3CCC3)C[C@H]2NC1, C14H26N2

42
C14H26N2
H -2.15 -0.06 4.02
C 1.90 -1.23 -3.34
H -0.03 0.10 2.82
H -1.72 1.55 0.82
C -2.63 1.95 3.46
C -1.21 2.38 3.82
H 1.70 1.63 1.05
H -0.66 -1.25 0.35
H 2.81 -0.62 -3.41
H 2.01 -3.98 -4.77
N 1.39 -0.21 -1.19
C -1.37 0.58 1.21
C -2.77 0.43 3.26
H -3.24 -0.15 1.37
H 3.40 -2.88 -4.80
C 2.38 -3.01 -4.44
C -0.11 0.88 2.05
N -2.41 -0.12 1.95
H 1.66 -1.09 -0.75
H -0.89 1.79 4.68
C -0.86 -0.23 0.02
H 1.40 -3.17 -2.49
H -0.36 2.99 1.93
H 0.22 1.43 -0.81
H 0.45 -2.03 -4.76
C 0.45 0.48 -0.32
H -3.29 2.23 4.28
H -0.05 -1.09 -2.51
H -3.79 0.13 3.45
H -1.58 -0.26 -0.80
H 3.14 -2.83 -2.31
C 1.51 -1.77 -4.73
H 1.70 -0.10 1.32
C 0.87 -0.49 -2.52
H -1.23 3.42 4.16
C -0.17 2.25 2.71
C 2.26 -2.68 -2.94
H -2.99 2.48 2.57
H 0.81 2.49 3.13
H 0.62 0.46 -3.00
C 1.06 0.75 1.06
H 1.76 -1.17 -5.60

Rotational constants (GHz): 1.631, 0.183, 0.174

### C1CC[C@@H]2C[C@H](NCC3CCC3)C[C@H]2NC1, C14H26N2

42
C14H26N2
H 2.08 -2.84 -0.38
C -2.74 2.60 2.96
N -1.14 0.56 1.14
H 0.08 1.32 -0.43
C -0.54 1.42 2.15
H -1.86 0.75 3.69
H 1.78 -3.65 -2.55
C -1.52 1.69 3.26
H 0.60 -1.39 0.85
H -2.74 4.28 4.49
C 0.04 -1.24 -1.88
C -1.02 -0.40 -1.13
H 0.39 -2.75 -4.16
C -1.13 2.68 4.37
H -0.44 3.44 3.99
C 0.87 -1.75 -4.13
C -2.58 3.21 4.37
H -1.76 -1.06 -0.66
H -2.01 0.98 0.84
H -0.73 2.28 5.30
N 0.14 -0.82 -3.28
C 2.37 -2.11 -1.14
H 1.80 -0.10 -1.64
H 0.83 -1.35 -5.15
H -3.19 2.67 5.09
H 2.81 -2.46 -4.57
H 0.34 0.91 2.56
H 1.72 -0.02 0.80
C 0.92 -0.53 0.26
H -0.19 2.38 1.73
H -1.55 0.27 -1.81
C 2.51 -2.83 -2.49
C -0.29 0.36 -0.02
C 1.36 -0.97 -1.14
H -3.69 2.13 2.70
H -0.21 -2.31 -1.80
H 3.49 -3.31 -2.52
H 2.82 -0.99 -3.62
H 3.34 -1.71 -0.84
C 2.33 -1.96 -3.73
H -0.80 -0.72 -3.65
H -2.49 3.34 2.19

Rotational constants (GHz): 1.734, 0.179, 0.168